Effects of one substituent (calculated, isolated molecules, 298.15 K, ±0.5 kcal/mol):

Bond dissociation enthalpy:

| substituent | molecule | product | bond dissociation enthalpy (kcal/mol) |
| --- | --- | --- | --- |
| mercapto | COC(O)(CS)OC(F)(F)F | CO[C](O)OC(F)(F)F + [CH2]S | 85.1 |
| nitro | COC(O)(C[N+](=O)[O-])OC(F)(F)F | CO[C](O)OC(F)(F)F + [CH2][N+](=O)[O-] | 88.8 |
| fluoro | COC(O)(CF)OC(F)(F)F | CO[C](O)OC(F)(F)F + [CH2]F | 89.9 |
| carbamoyl | COC(O)(CC(N)=O)OC(F)(F)F | CO[C](O)OC(F)(F)F + [CH2]C(N)=O | 91.0 |
| H | COC(C)(O)OC(F)(F)F | CO[C](O)OC(F)(F)F + [CH3] | 91.7 |
| difluoromethyl | COC(O)(CC(F)F)OC(F)(F)F | CO[C](O)OC(F)(F)F + [CH2]C(F)F | 91.8 |

| substituent | molecule | product | bond dissociation enthalpy (kcal/mol) |
| --- | --- | --- | --- |
| methylthio | CSC(N)C(=O)NCBr | CSC(N)C(=O)[N]CBr + [H] | 109.3 |
| bromo | NC(Br)C(=O)NCBr | NC(Br)C(=O)[N]CBr + [H] | 109.5 |
| H | NCC(=O)NCBr | NCC(=O)[N]CBr + [H] | 110.1 |
| chloro | NC(Cl)C(=O)NCBr | NC(Cl)C(=O)[N]CBr + [H] | 110.2 |
| tert-butyl | CC(C)(C)C(N)C(=O)NCBr | CC(C)(C)C(N)C(=O)[N]CBr + [H] | 110.7 |
| methyl | CC(N)C(=O)NCBr | CC(N)C(=O)[N]CBr + [H] | 110.8 |
| isopropyl | CC(C)C(N)C(=O)NCBr | CC(C)C(N)C(=O)[N]CBr + [H] | 111.2 |
| phenyl | NC(C(=O)NCBr)c1ccccc1 | NC(C(=O)[N]CBr)c1ccccc1 + [H] | 111.3 |
| methoxy | COC(N)C(=O)NCBr | COC(N)C(=O)[N]CBr + [H] | 111.7 |
| hydroxymethyl | NC(CO)C(=O)NCBr | NC(CO)C(=O)[N]CBr + [H] | 111.9 |
| amino | NC(N)C(=O)NCBr | NC(N)C(=O)[N]CBr + [H] | 112.5 |
| fluoro | NC(F)C(=O)NCBr | NC(F)C(=O)[N]CBr + [H] | 112.6 |
| nitro | NC(C(=O)NCBr)[N+](=O)[O-] | NC(C(=O)[N]CBr)[N+](=O)[O-] + [H] | 112.7 |
| hydroxy | NC(O)C(=O)NCBr | NC(O)C(=O)[N]CBr + [H] | 112.9 |
| dimethylamino | CN(C)C(N)C(=O)NCBr | CN(C)C(N)C(=O)[N]CBr + [H] | 112.9 |
| aminomethyl | NCC(N)C(=O)NCBr | NCC(N)C(=O)[N]CBr + [H] | 113.5 |
| carbamoyl | NC(=O)C(N)C(=O)NCBr | NC(=O)C(N)C(=O)[N]CBr + [H] | 113.6 |
| acetyl | CC(=O)C(N)C(=O)NCBr | CC(=O)C(N)C(=O)[N]CBr + [H] | 113.8 |
| formyl | NC(C=O)C(=O)NCBr | NC(C=O)C(=O)[N]CBr + [H] | 114.3 |
| acetamido | CC(=O)NC(N)C(=O)NCBr | CC(=O)NC(N)C(=O)[N]CBr + [H] | 114.9 |

Deprotonation enthalpy:

| substituent | molecule | product | deprotonation enthalpy (kcal/mol) |
| --- | --- | --- | --- |
| carboxy | O=C(O)CC(=O)Oc1ccccc1 | O=C(O)[CH-]C(=O)Oc1ccccc1 | 329.5 |
| nitro | O=C(C[N+](=O)[O-])Oc1ccccc1 | O=C([CH-][N+](=O)[O-])Oc1ccccc1 | 330.7 |
| 4-cyanophenyl | N#Cc1ccc(CC(=O)Oc2ccccc2)cc1 | N#Cc1ccc([CH-]C(=O)Oc2ccccc2)cc1 | 332.4 |
| 4-pyridyl | O=C(Cc1ccncc1)Oc1ccccc1 | O=C([CH-]c1ccncc1)Oc1ccccc1 | 337.2 |
| 4-chlorophenyl | O=C(Cc1ccc(Cl)cc1)Oc1ccccc1 | O=C([CH-]c1ccc(Cl)cc1)Oc1ccccc1 | 340.8 |
| methylsulfinyl | CS(=O)CC(=O)Oc1ccccc1 | CS(=O)[CH-]C(=O)Oc1ccccc1 | 342.8 |
| 2-furyl | O=C(Cc1ccco1)Oc1ccccc1 | O=C([CH-]c1ccco1)Oc1ccccc1 | 344.2 |
| ethynyl | C#CCC(=O)Oc1ccccc1 | C#C[CH-]C(=O)Oc1ccccc1 | 344.6 |
| phenyl | O=C(Cc1ccccc1)Oc1ccccc1 | O=C([CH-]c1ccccc1)Oc1ccccc1 | 345.3 |
| vinyl | C=CCC(=O)Oc1ccccc1 | C=C[CH-]C(=O)Oc1ccccc1 | 347.6 |
| trifluoromethoxy | O=C(COC(F)(F)F)Oc1ccccc1 | O=C([CH-]OC(F)(F)F)Oc1ccccc1 | 348.8 |
| methylthio | CSCC(=O)Oc1ccccc1 | CS[CH-]C(=O)Oc1ccccc1 | 351.1 |
| acetamido | CC(=O)NCC(=O)Oc1ccccc1 | CC(=O)N[CH-]C(=O)Oc1ccccc1 | 351.5 |
| oxiranyl | O=C(CC1CO1)Oc1ccccc1 | O=C([CH-]C1CO1)Oc1ccccc1 | 351.7 |
| hydroxymethyl | O=C(CCO)Oc1ccccc1 | O=C([CH-]CO)Oc1ccccc1 | 355.3 |
| aminomethyl | NCCC(=O)Oc1ccccc1 | NC[CH-]C(=O)Oc1ccccc1 | 358.3 |
| allyl | C=CCCC(=O)Oc1ccccc1 | C=CC[CH-]C(=O)Oc1ccccc1 | 358.5 |
| cyclopropyl | O=C(CC1CC1)Oc1ccccc1 | O=C([CH-]C1CC1)Oc1ccccc1 | 360.0 |
| amino | NCC(=O)Oc1ccccc1 | N[CH-]C(=O)Oc1ccccc1 | 361.0 |
| methyl | CCC(=O)Oc1ccccc1 | C[CH-]C(=O)Oc1ccccc1 | 362.4 |